## Geometry and vibrations (computed, gas phase, Å, at the energy minimum)

### CS(=O)(=O)N1CCN(CN)CC1, C6H15N3O2S

Vibrational wavenumbers, cm⁻¹: 51, 70, 106, 140, 177, 207, 221, 271, 276, 285, 322, 338, 366, 431, 457, 477, 494, 522, 528, 595, 716, 785, 796, 860, 876, 922, 969, 972, 987, 989, 1027, 1087, 1094, 1135, 1146, 1162, 1187, 1201, 1220, 1234, 1271, 1309, 1326, 1354, 1359, 1366, 1391, 1392, 1408, 1409, 1423, 1442, 1463, 1470, 1490, 1495, 1500, 1506, 1513, 1669, 2942, 2949, 2967, 2991, 2991, 3061, 3078, 3084, 3091, 3137, 3138, 3167, 3168, 3522, 3614
Zero-point energy: 611 kJ/mol
Entropy at 298.15 K (vibrations below 60 cm^-1 counted as 60): 457.7 J/(mol K)
Rotational constants (GHz): 2.182, 0.416, 0.389

27
C6H15N3O2S
C 1.0009 -0.2179 0.6838
C 2.8492 1.8932 -1.0428
N -1.4377 -0.2657 0.6034
H -0.2938 -0.9992 2.1831
H -0.0988 0.5623 -2.3936
N 1.0213 -0.1018 -0.7732
H 2.0706 2.5533 -1.4162
H -2.8554 0.1320 2.7635
C -1.3929 -0.2029 -0.8509
H 3.7986 2.1297 -1.5155
H -3.4853 -0.4473 0.4966
C -0.2561 -0.9581 1.0950
C -0.1667 0.5608 -1.3093
C -2.6703 -0.9213 1.0435
O 2.2400 0.1993 -2.8932
O 3.4291 -0.6153 -0.8651
H 1.8858 -0.7651 0.9966
H 0.9985 0.7736 1.1533
H -2.2871 0.3110 -1.2049
H -1.3730 -1.2084 -1.2992
N -2.9480 -0.8254 2.4528
S 2.4571 0.2261 -1.4836
H 2.9416 1.9633 0.0378
H -2.6641 -1.9865 0.7718
H -0.2347 1.5933 -0.9446
H -0.2084 -1.9891 0.7093
H -2.3205 -1.3941 3.0014

### CO[C@]1(F)CN(COCCO)[C@H]2CNCO[C@H]21, C10H19FN2O4

Vibrational wavenumbers, cm⁻¹: 29, 36, 49, 72, 106, 114, 138, 171, 185, 201, 218, 240, 261, 265, 302, 341, 368, 393, 401, 412, 414, 464, 502, 534, 565, 615, 637, 680, 717, 777, 813, 884, 904, 914, 923, 926, 933, 1000, 1013, 1035, 1048, 1070, 1087, 1097, 1113, 1135, 1139, 1147, 1160, 1183, 1188, 1195, 1205, 1225, 1238, 1242, 1258, 1266, 1276, 1280, 1318, 1338, 1347, 1360, 1371, 1384, 1388, 1390, 1406, 1416, 1421, 1433, 1453, 1486, 1494, 1502, 1504, 1507, 1510, 1516, 1519, 1520, 1524, 2986, 2994, 3020, 3036, 3038, 3040, 3041, 3046, 3053, 3080, 3084, 3110, 3111, 3112, 3123, 3149, 3164, 3519, 3820
Zero-point energy: 812 kJ/mol
Entropy at 298.15 K (vibrations below 60 cm^-1 counted as 60): 545.6 J/(mol K)
Rotational constants (GHz): 0.815, 0.288, 0.246

36
C10H19FN2O4
H 1.0964 0.2231 1.9196
H 3.0195 0.7808 -2.9745
C 0.3712 -0.0016 1.1332
H 0.4257 -2.4262 -1.0644
H -2.2952 -4.5764 1.4243
H 2.5716 -0.8833 -1.2713
H -1.8734 -3.1986 2.4679
F -2.2767 -1.2069 -0.1114
C -1.0846 -1.7735 0.3418
H 2.5427 3.1031 -3.7365
H -0.4049 -0.9132 -1.4982
H 1.1067 2.0721 -3.8345
N -1.2472 1.7268 1.7969
H -2.8413 1.0099 2.9074
C -0.6409 -1.0393 1.6345
H 3.2352 1.9614 -1.6572
H -0.0962 -1.7793 2.2210
C -0.3373 1.2992 0.7386
O 1.1507 3.4965 -2.3285
N 1.0304 -0.7633 0.0810
H -3.1828 -3.0414 1.2794
H 2.7499 0.3546 -0.0000
O -1.6644 -0.5514 2.4629
C -2.2184 0.7149 2.0687
H -2.8292 0.5783 1.1782
O 1.4991 0.8469 -1.5670
H -0.9240 1.1526 -0.1704
C 2.0403 -0.1306 -0.6787
H 0.5750 2.9961 -1.7442
C 2.5010 1.4961 -2.3248
C 1.8100 2.5532 -3.1490
C 0.0167 -1.4958 -0.6756
H 0.3885 2.0862 0.5410
H -0.7314 1.9521 2.6387
O -1.2686 -3.1267 0.4749
C -2.2140 -3.4962 1.4763

### CO[C@]1(F)CN(COCCO)[C@H]2CNCO[C@@H]21, C10H19FN2O4

Vibrational wavenumbers, cm⁻¹: 37, 44, 51, 66, 98, 135, 136, 170, 183, 204, 207, 242, 256, 295, 325, 359, 379, 388, 396, 443, 477, 481, 485, 540, 553, 611, 618, 646, 703, 783, 827, 864, 907, 912, 928, 942, 979, 991, 1006, 1032, 1046, 1080, 1088, 1095, 1105, 1125, 1141, 1154, 1163, 1179, 1190, 1197, 1210, 1216, 1236, 1244, 1252, 1258, 1271, 1297, 1307, 1329, 1351, 1352, 1385, 1387, 1390, 1395, 1405, 1424, 1429, 1439, 1447, 1487, 1496, 1500, 1505, 1506, 1507, 1508, 1509, 1519, 1521, 2972, 2998, 2999, 3017, 3025, 3036, 3041, 3047, 3050, 3054, 3092, 3102, 3108, 3110, 3129, 3149, 3168, 3530, 3785
Zero-point energy: 812 kJ/mol
Entropy at 298.15 K (vibrations below 60 cm^-1 counted as 60): 542.9 J/(mol K)
Rotational constants (GHz): 0.635, 0.372, 0.290

36
C10H19FN2O4
O -0.4905 -2.3761 2.1310
N -1.4629 3.1554 -1.0387
H -0.4936 -1.2496 3.8721
H -1.9294 -3.1492 -0.4559
C 1.3460 -0.9769 2.8182
H -0.7569 -1.6279 1.5863
H -2.8046 2.7182 -2.5549
H -1.0232 -3.2436 -1.9838
F 0.1735 -1.3469 -2.8795
N 1.2373 0.6522 -0.2266
H -0.8238 0.8980 0.2562
C -1.0476 -2.8094 -0.9877
H 1.1116 -1.4748 -0.0154
C -0.0983 -0.7526 -1.6601
H 1.8710 -0.5710 3.6892
C -0.1474 2.7787 -0.5124
H -1.0904 2.8409 -3.0390
C -0.4145 0.7199 -1.8216
H 0.6244 3.1560 -1.1878
H 2.0584 -0.9074 -1.4095
C 1.6949 0.7047 1.1238
O -1.7087 1.0557 -2.2206
C -1.7838 2.4874 -2.2690
H 2.0504 -1.5722 2.2282
H -0.0088 3.2527 0.4583
H 0.5464 -2.6821 3.8395
H 2.6782 0.2342 1.1874
H 0.3220 1.1117 -2.5390
H -0.1625 -3.1105 -0.4269
C -0.0683 1.2637 -0.4510
O 0.7969 0.0594 2.0255
H -2.1770 2.9555 -0.3501
O -1.1642 -1.3895 -1.0648
H 1.7792 1.7500 1.4229
C 0.1859 -1.8400 3.2515
C 1.1804 -0.7147 -0.7956